## Reaction enthalpies from bond strengths (computed, isolated molecules, 298.15 K, bond dissociation enthalpies in kcal/mol, from a machine-learned potential, ±0.6 kcal/mol)

N#Cc1cc(S(N)(=O)=O)ccn1 + hydrogen bromide, Br → NS(=O)(=O)c1ccnc(Br)c1 + hydrogen cyanide, C#N; broken C-C in N#Cc1cc(S(N)(=O)=O)ccn1 125.0, Br-H in hydrogen bromide, Br 87.2; formed C-Br in NS(=O)(=O)c1ccnc(Br)c1 77.2, C-H in hydrogen cyanide, C#N 126.3; ΔH 212.2 - 203.5 = 8.7 kcal/mol